**Isomers (calculated, isolated molecules, 298.15 K)**

**C5H12N4O2 (±0.9 kJ/mol)**

isomer	ΔH relative to the lowest isomer listed (kJ/mol)
NN[C@@H]1C[C@@](NO)(C(N)=O)C1	10
NN[C@@H]1C[C@](NO)(C(N)=O)C1	0

**C13H18N4O (±3 kJ/mol)**

isomer	ΔH relative to the lowest isomer listed (kJ/mol)
C[C@H]([C@@H]1CC[C@H]2N[C@H]2C1)[C@@H]1COc2nncnc21	274
CC(C)(C)c1c(NN)[nH]c2ccc(C(N)=O)cc12	41
O=C(Nc1cnccn1)N1CC[C@H]2CCC[C@H]2C1	0

**C11H9N3O3 (±1.1 kJ/mol)**

isomer	ΔH relative to the lowest isomer listed (kJ/mol)
O=C(O/C=C/CO)c1cccc2ncnnc12	8
O=C(O/C=C\CO)c1cccc2ncnnc12	0

**C7H15ClN2O (±0.9 kJ/mol)**

isomer	ΔH relative to the lowest isomer listed (kJ/mol)
NN[C@H]1C[C@@H](Cl)C[C@H](CO)C1	9
NN[C@H]1C[C@H](Cl)C[C@@H](CO)C1	3
NN[C@H]1C[C@H](Cl)C[C@H](CO)C1	2
NN[C@H]1C[C@@H](Cl)C[C@@H](CO)C1	0

**C7H8ClO4P (±2 kJ/mol)**

isomer	ΔH relative to the lowest isomer listed (kJ/mol)
O=P(O)(O)OCc1ccc(Cl)cc1	3
O=P(O)(O)Oc1cccc(CCl)c1	0

**C16H15NO2 (±1.2 kJ/mol)**

isomer	ΔH relative to the lowest isomer listed (kJ/mol)
CC(=O)c1cc(/C=C\c2cccc(CO)c2)ccn1	0
CC(=O)c1cc(/C=C/c2cccc(CO)c2)ccn1	0

**C16H28N2O5S (±1.4 kJ/mol)**

isomer	ΔH relative to the lowest isomer listed (kJ/mol)
CO[C@H]1C[C@H]2CCNCS[C@H]2CC[C@H]1OC[C@@H]1C[C@]1(OC)[N+](=O)[O-]	6
CO[C@H]1C[C@@H]2CCNCS[C@H]2CC[C@@H]1OC[C@@H]1C[C@]1(OC)[N+](=O)[O-]	4
CO[C@H]1C[C@@H]2CCNCS[C@H]2CC[C@H]1OC[C@H]1C[C@]1(OC)[N+](=O)[O-]	2
CO[C@H]1C[C@H]2CCNCS[C@@H]2CC[C@H]1OC[C@H]1C[C@]1(OC)[N+](=O)[O-]	0

**C2H5BrFN (±1 kJ/mol)**

isomer	ΔH relative to the lowest isomer listed (kJ/mol)
FCNCBr	35
NC[C@H](F)Br	34
N[C@H](Br)CF	22
N[C@H](F)CBr	0